Conformers, computed (gas phase, atoms numbered as in the SMILES, hydrogens last, machine-learned potential, ±0.004 eV)

**Cl/C=C/[C@@H]1C[C@@H]1Oc1ccccc1**

| conformer | shape | ΔE (eV) |
| --- | --- | --- |
| 1 | C2-C3-C4-C5 -142°; C5-C6-O7-C8 -153°; C6-O7-C8-C9 -176° | 0.000 |
| 2 | C2-C3-C4-C5 -144°; C5-C6-O7-C8 82°; C6-O7-C8-C9 -1° | 0.032 |
| 3 | C2-C3-C4-C5 16°; C5-C6-O7-C8 -151°; C6-O7-C8-C9 0° | 0.056 |
| 4 | C2-C3-C4-C5 -31°; C5-C6-O7-C8 82°; C6-O7-C8-C9 179° | 0.087 |

**Cl/C=C\[C@@H]1C[C@@H]1Oc1ccccc1**

| conformer | shape | ΔE (eV) |
| --- | --- | --- |
| 1 | C2-C3-C4-C5 -149°; C5-C6-O7-C8 -152°; C6-O7-C8-C9 -177° | 0.000 |
| 2 | C2-C3-C4-C5 -154°; C5-C6-O7-C8 -152°; C6-O7-C8-C9 -176° | 0.001 |
| 3 | C2-C3-C4-C5 -139°; C5-C6-O7-C8 82°; C6-O7-C8-C9 180° | 0.044 |

**Cl/C=C\[C@@H]1C[C@H]1Oc1ccccc1**

| conformer | shape | ΔE (eV) |
| --- | --- | --- |
| 1 | C2-C3-C4-C5 -159°; C5-C6-O7-C8 147°; C6-O7-C8-C9 -3° | 0.000 |
| 2 | C2-C3-C4-C5 -144°; C5-C6-O7-C8 -82°; C6-O7-C8-C9 1° | 0.046 |
| 3 | C2-C3-C4-C5 37°; C5-C6-O7-C8 152°; C6-O7-C8-C9 177° | 0.095 |
| 4 | C2-C3-C4-C5 139°; C5-C6-O7-C8 -82°; C6-O7-C8-C9 1° | 0.118 |

**ClC[C@@H]1C[C@@H]1/C=C/Br**

| conformer | shape | ΔE (eV) |
| --- | --- | --- |
| 1 | Cl1-C2-C3-C4 151°; C4-C5-C6-C7 25° | 0.000 |
| 2 | Cl1-C2-C3-C4 -84°; C4-C5-C6-C7 151° | 0.022 |
| 3 | Cl1-C2-C3-C4 -80°; C4-C5-C6-C7 23° | 0.029 |
| 4 | Cl1-C2-C3-C4 164°; C4-C5-C6-C7 -124° | 0.054 |
| 5 | Cl1-C2-C3-C4 8°; C4-C5-C6-C7 150° | 0.093 |

**ClC[C@@H]1C[C@@H]1/C=C/c1ccc(Cl)cc1**

| conformer | shape | ΔE (eV) |
| --- | --- | --- |
| 1 | Cl1-C2-C3-C4 150°; C4-C5-C6-C7 21°; C6-C7-C8-C9 23° | 0.000 |
| 2 | Cl1-C2-C3-C4 -81°; C4-C5-C6-C7 20°; C6-C7-C8-C9 13° | 0.043 |
| 3 | Cl1-C2-C3-C4 -78°; C4-C5-C6-C7 18°; C6-C7-C8-C9 0° | 0.044 |
| 4 | Cl1-C2-C3-C4 7°; C4-C5-C6-C7 152°; C6-C7-C8-C9 -172° | 0.091 |
| 5 | Cl1-C2-C3-C4 19°; C4-C5-C6-C7 36°; C6-C7-C8-C9 -159° | 0.191 |

**ClC[C@@H]1C[C@H]1/C=C/c1ccc(Cl)cc1**

| conformer | shape | ΔE (eV) |
| --- | --- | --- |
| 1 | Cl1-C2-C3-C4 151°; C4-C5-C6-C7 -20°; C6-C7-C8-C9 -8° | 0.000 |
| 2 | Cl1-C2-C3-C4 152°; C4-C5-C6-C7 100°; C6-C7-C8-C9 -173° | 0.011 |
| 3 | Cl1-C2-C3-C4 -81°; C4-C5-C6-C7 -19°; C6-C7-C8-C9 168° | 0.014 |
| 4 | Cl1-C2-C3-C4 -81°; C4-C5-C6-C7 92°; C6-C7-C8-C9 17° | 0.023 |
| 5 | Cl1-C2-C3-C4 37°; C4-C5-C6-C7 -17°; C6-C7-C8-C9 164° | 0.044 |